# Calculated electron affinities of radicals (gas phase, 298.15 K, ±0.5 kcal/mol)

{"radical": "O=C[C]1CC(c2ccccc2)CO1", "anion": "O=C[C-]1CC(c2ccccc2)CO1", "electron_affinity_kcal_per_mol": 30.9}
{"radical": "CC(=O)NC1CCCC(Cc2ccccc2)[N]1", "anion": "CC(=O)NC1CCCC(Cc2ccccc2)[N-]1", "electron_affinity_kcal_per_mol": 35.6}
{"radical": "O=C(O)[CH]OCS", "anion": "O=C(O)[CH-]OCS", "electron_affinity_kcal_per_mol": 41.2}
{"radical": "C[C](CCC(C)=O)S(C)(=O)=O", "anion": "CC(=O)CC[C-](C)S(C)(=O)=O", "electron_affinity_kcal_per_mol": 41.6}
{"radical": "[CH2]C(=O)NC1CCCC(Cc2ccccc2)N1", "anion": "[CH2-]C(=O)NC1CCCC(Cc2ccccc2)N1", "electron_affinity_kcal_per_mol": 42.4}
{"radical": "C[C](CCC(N)=O)C(N)=O", "anion": "C[C-](CCC(N)=O)C(N)=O", "electron_affinity_kcal_per_mol": 46.9}
{"radical": "CC(C[CH]C(N)=O)C(N)=O", "anion": "CC(C[CH-]C(N)=O)C(N)=O", "electron_affinity_kcal_per_mol": 47.0}
{"radical": "[O]CC1CC(C2CC2)CO1", "anion": "[O-]CC1CC(C2CC2)CO1", "electron_affinity_kcal_per_mol": 47.9}
{"radical": "[S]c1ccc(Cc2ccccc2)o1", "anion": "[S-]c1ccc(Cc2ccccc2)o1", "electron_affinity_kcal_per_mol": 49.2}
{"radical": "C[N]C(=O)NC", "anion": "C[N-]C(=O)NC", "electron_affinity_kcal_per_mol": 51.7}
{"radical": "CC(=O)[CH]CC(C)S(C)(=O)=O", "anion": "CC(=O)[CH-]CC(C)S(C)(=O)=O", "electron_affinity_kcal_per_mol": 55.0}
{"radical": "[CH2]S(=O)C(C#N)CC(=O)OC", "anion": "[CH2-]S(=O)C(C#N)CC(=O)OC", "electron_affinity_kcal_per_mol": 55.1}
{"radical": "[CH2]S(=O)(=O)C(C)CCC(C)=O", "anion": "[CH2-]S(=O)(=O)C(C)CCC(C)=O", "electron_affinity_kcal_per_mol": 55.7}
{"radical": "[CH2]C(=O)CCC(C)S(C)(=O)=O", "anion": "[CH2-]C(=O)CCC(C)S(C)(=O)=O", "electron_affinity_kcal_per_mol": 56.8}
{"radical": "COC(=O)[CH]C(C#N)S(C)=O", "anion": "COC(=O)[CH-]C(C#N)S(C)=O", "electron_affinity_kcal_per_mol": 61.6}
{"radical": "COC(=O)C[C](C#N)S(C)=O", "anion": "COC(=O)C[C-](C#N)S(C)=O", "electron_affinity_kcal_per_mol": 62.1}
{"radical": "O=C(O)COC[S]", "anion": "O=C(O)COC[S-]", "electron_affinity_kcal_per_mol": 70.4}
{"radical": "COC(=O)[CH]C(=O)OCBr", "anion": "COC(=O)[CH-]C(=O)OCBr", "electron_affinity_kcal_per_mol": 73.8}
{"radical": "Cc1cncc(C([NH])=O)c1", "anion": "Cc1cncc(C([NH-])=O)c1", "electron_affinity_kcal_per_mol": 74.3}
{"radical": "CC(CCC([NH])=O)C(N)=O", "anion": "CC(CCC([NH-])=O)C(N)=O", "electron_affinity_kcal_per_mol": 80.7}
{"radical": "CC(CCC(N)=O)C([NH])=O", "anion": "CC(CCC(N)=O)C([NH-])=O", "electron_affinity_kcal_per_mol": 81.1}
{"radical": "[O]C(=O)COCS", "anion": "O=C([O-])COCS", "electron_affinity_kcal_per_mol": 89.5}